Conformers of CCCO[SiH2]C(=O)O, computed (isolated molecules, atoms numbered as in the SMILES, hydrogens last, machine-learned potential, ±0.1 kcal/mol):

conformer: shape | relative energy (kcal/mol)
1: C1-C2-C3-O4 -63°; C2-C3-O4-Si5 -174°; C3-O4-Si5-C6 -64°; O4-Si5-C6-O7 13°; Si5-C6-O8-H18 -178° | 0.00
2: C1-C2-C3-O4 62°; C2-C3-O4-Si5 -169°; C3-O4-Si5-C6 -64°; O4-Si5-C6-O7 13°; Si5-C6-O8-H18 -179° | 0.01
3: C1-C2-C3-O4 60°; C2-C3-O4-Si5 126°; C3-O4-Si5-C6 -62°; O4-Si5-C6-O7 14°; Si5-C6-O8-H18 -178° | 0.12
4: C1-C2-C3-O4 -180°; C2-C3-O4-Si5 -167°; C3-O4-Si5-C6 -65°; O4-Si5-C6-O7 14°; Si5-C6-O8-H18 -178° | 0.21
5: C1-C2-C3-O4 -180°; C2-C3-O4-Si5 -165°; C3-O4-Si5-C6 -66°; O4-Si5-C6-O7 -174°; Si5-C6-O8-H18 180° | 0.48